Electron affinities of radicals, computed (isolated molecules, 298.15 K, ±1.8 kJ/mol)

| radical | anion | electron affinity (kJ/mol) |
| --- | --- | --- |
| C[C](C=O)C1CC1 | C[C-](C=O)C1CC1 | 143 |